# Isomers (calculated, isolated molecules, 298.15 K, ±0.3 kcal/mol)

## C5H6ClNO2

{"isomer": "C=C(/C=C\\CCl)[N+](=O)[O-]", "delta_h_relative_to_the_lowest_isomer_listed_kcal_per_mol": 0.6}
{"isomer": "C=C(/C=C/CCl)[N+](=O)[O-]", "delta_h_relative_to_the_lowest_isomer_listed_kcal_per_mol": 0.0}

## C11H18O2

{"isomer": "COC(=O)[C@@H]1CCCC[C@@H]2CC[C@@H]21", "delta_h_relative_to_the_lowest_isomer_listed_kcal_per_mol": 2.1}
{"isomer": "COC(=O)[C@@H]1CCCC[C@H]2CC[C@@H]21", "delta_h_relative_to_the_lowest_isomer_listed_kcal_per_mol": 0.6}
{"isomer": "COC(=O)[C@@H]1CCCC[C@@H]2CC[C@H]21", "delta_h_relative_to_the_lowest_isomer_listed_kcal_per_mol": 0.5}
{"isomer": "COC(=O)[C@@H]1CCCC[C@H]2CC[C@H]21", "delta_h_relative_to_the_lowest_isomer_listed_kcal_per_mol": 0.0}

## C19H31NO

{"isomer": "C(=N/[C@@]12CCCC[C@H]1CC2)/[C@@H]1OCCC[C@H]2CCCC[C@H]21", "delta_h_relative_to_the_lowest_isomer_listed_kcal_per_mol": 16.4}
{"isomer": "C(=N/[C@@]12CCCC[C@@H]1CC2)/[C@H]1OCCC[C@@H]2CCCC[C@H]21", "delta_h_relative_to_the_lowest_isomer_listed_kcal_per_mol": 8.9}
{"isomer": "C(=N\\[C@@]12CCCC[C@@H]1CC2)/[C@H]1OCCC[C@@H]2CCCC[C@@H]21", "delta_h_relative_to_the_lowest_isomer_listed_kcal_per_mol": 4.5}
{"isomer": "C(=N\\[C@@]12CCCC[C@@H]1CC2)/[C@@H]1OCCC[C@@H]2CCCC[C@H]21", "delta_h_relative_to_the_lowest_isomer_listed_kcal_per_mol": 0.0}

## C9H19N5O2

{"isomer": "N#C[C@@H]([C@@H]1NCNC[C@H]1CCO)[C@@H](O)NN", "delta_h_relative_to_the_lowest_isomer_listed_kcal_per_mol": 4.2}
{"isomer": "N#C[C@@H]([C@@H]1NCNC[C@@H]1CCO)[C@@H](O)NN", "delta_h_relative_to_the_lowest_isomer_listed_kcal_per_mol": 3.7}
{"isomer": "N#C[C@@H]([C@H]1NCNC[C@@H]1CCO)[C@H](O)NN", "delta_h_relative_to_the_lowest_isomer_listed_kcal_per_mol": 1.1}
{"isomer": "N#C[C@@H]([C@@H]1NCNC[C@H]1CCO)[C@H](O)NN", "delta_h_relative_to_the_lowest_isomer_listed_kcal_per_mol": 0.0}

## C4H7N3

{"isomer": "CNc1cn[nH]c1", "delta_h_relative_to_the_lowest_isomer_listed_kcal_per_mol": 5.4}
{"isomer": "CNc1cc[nH]n1", "delta_h_relative_to_the_lowest_isomer_listed_kcal_per_mol": 0.0}

## C8H16N4O3

{"isomer": "O=C(N[C@@H]1NCCO1)[C@]1(NO)CCNC1", "delta_h_relative_to_the_lowest_isomer_listed_kcal_per_mol": 0.9}
{"isomer": "O=C(N[C@@H]1NCCO1)[C@@]1(NO)CCNC1", "delta_h_relative_to_the_lowest_isomer_listed_kcal_per_mol": 0.0}